## Calculated geometry and vibrations (isolated molecules, Å, at the energy minimum)

### FC(F)[C@H]1NCO[C@@H]2CSCCCC[C@@H]21, C10H17F2NOS

Frequencies (harmonic, cm-1): 56, 77, 88, 132, 155, 164, 189, 230, 242, 279, 305, 320, 336, 369, 390, 425, 489, 492, 524, 573, 614, 645, 682, 748, 751, 796, 807, 815, 838, 873, 903, 924, 964, 981, 994, 1037, 1055, 1067, 1081, 1091, 1113, 1119, 1146, 1159, 1173, 1178, 1196, 1217, 1224, 1255, 1265, 1287, 1306, 1307, 1323, 1342, 1354, 1363, 1375, 1387, 1392, 1404, 1412, 1420, 1424, 1435, 1462, 1470, 1491, 1503, 1514, 1516, 1519, 3020, 3026, 3035, 3039, 3044, 3051, 3054, 3058, 3067, 3082, 3089, 3098, 3103, 3112, 3121, 3137, 3542
Zero-point energy: 7.453 eV
Entropy at 298.15 K (vibrations below 60 cm^-1 counted as 60): 485.3 J/(mol K)
Rotational constants (GHz): 0.749, 0.412, 0.367

32
FC(F)[C@H]1NCO[C@@H]2CSCCCC[C@@H]21 C10H17F2NOS
F 0.2663 -1.1640 3.0635
C -0.3525 0.0415 2.9261
F -1.6812 -0.2192 2.7899
C 0.1356 0.8094 1.7141
N 1.5013 1.2759 1.9509
C 2.5108 0.3144 1.5783
O 2.3650 -0.1859 0.2599
C 1.1290 -0.8855 0.1381
C 1.1560 -1.5419 -1.2337
S -0.3773 -2.3539 -1.7340
C -1.3244 -1.0633 -2.5983
C -2.2361 -0.1768 -1.7440
C -1.6348 1.1609 -1.3037
C -0.2084 1.0803 -0.7689
C -0.0440 0.0684 0.3759
H -0.1995 0.5996 3.8479
H -0.5062 1.6936 1.7000
H 1.6539 2.1290 1.4306
H 3.4840 0.7949 1.6199
H 2.4813 -0.5198 2.2816
H 1.0946 -1.6759 0.8950
H 1.4573 -0.8307 -2.0010
H 1.9105 -2.3275 -1.2196
H -1.9336 -1.6467 -3.2882
H -0.6348 -0.4771 -3.2084
H -3.1388 0.0398 -2.3194
H -2.5640 -0.7548 -0.8793
H -2.2898 1.5964 -0.5444
H -1.6450 1.8514 -2.1506
H 0.4661 0.8381 -1.5885
H 0.1010 2.0751 -0.4382
H -0.9422 -0.5453 0.4486

### FC(F)[C@H]1O[C@H]2CCCCC[C@H]2S1, C9H14F2OS

Frequencies (harmonic, cm-1): 34, 72, 93, 145, 160, 240, 246, 266, 270, 327, 362, 396, 404, 436, 489, 505, 565, 612, 623, 750, 780, 830, 839, 862, 881, 912, 977, 992, 1022, 1043, 1078, 1090, 1102, 1121, 1134, 1141, 1153, 1172, 1205, 1214, 1234, 1243, 1254, 1296, 1305, 1316, 1346, 1357, 1373, 1376, 1385, 1397, 1399, 1404, 1409, 1452, 1489, 1489, 1494, 1502, 1510, 2994, 3014, 3018, 3023, 3036, 3039, 3048, 3063, 3068, 3074, 3080, 3087, 3098, 3120
Zero-point energy: 6.158 eV
Entropy at 298.15 K (vibrations below 60 cm^-1 counted as 60): 453.0 J/(mol K)
Rotational constants (GHz): 1.476, 0.406, 0.355

27
FC(F)[C@H]1O[C@H]2CCCCC[C@H]2S1 C9H14F2OS
F -1.8685 1.0931 4.1855
C -2.0787 0.3969 3.0409
F -2.9145 -0.6254 3.3419
C -0.7610 -0.1509 2.5465
O -0.9949 -0.8045 1.3381
C 0.2155 -0.8644 0.5882
C -0.1311 -1.5077 -0.7405
C 0.9080 -1.3039 -1.8438
C 0.6894 -0.0213 -2.6431
C 0.9726 1.2758 -1.8944
C 0.2317 1.4572 -0.5696
C 0.7790 0.5620 0.5387
S 0.4195 1.2091 2.2045
H -2.5587 1.0433 2.3085
H -0.3425 -0.8203 3.3030
H 0.9359 -1.4878 1.1320
H -1.0928 -1.1065 -1.0662
H -0.2865 -2.5703 -0.5552
H 1.9192 -1.3220 -1.4252
H 0.8511 -2.1478 -2.5317
H 1.3164 -0.0461 -3.5365
H -0.3468 -0.0125 -2.9935
H 2.0468 1.3511 -1.6981
H 0.7236 2.1122 -2.5498
H -0.8416 1.2845 -0.6858
H 0.3429 2.4936 -0.2497
H 1.8658 0.5127 0.4553

### FC(F)[C@H]1O[C@H]2CCCCC[C@@H]2S1, C9H14F2OS

Frequencies (harmonic, cm-1): 38, 72, 96, 134, 139, 178, 248, 259, 303, 324, 360, 382, 404, 436, 470, 514, 552, 595, 613, 743, 782, 797, 832, 871, 909, 915, 965, 1027, 1034, 1058, 1070, 1092, 1113, 1124, 1136, 1152, 1160, 1179, 1181, 1220, 1247, 1250, 1263, 1286, 1311, 1319, 1330, 1354, 1371, 1375, 1384, 1394, 1399, 1405, 1415, 1453, 1491, 1493, 1498, 1506, 1512, 2975, 3023, 3029, 3034, 3040, 3040, 3041, 3062, 3068, 3078, 3083, 3092, 3094, 3120
Zero-point energy: 6.157 eV
Entropy at 298.15 K (vibrations below 60 cm^-1 counted as 60): 457.1 J/(mol K)
Rotational constants (GHz): 1.554, 0.398, 0.332

27
FC(F)[C@H]1O[C@H]2CCCCC[C@@H]2S1 C9H14F2OS
F 4.5058 0.2380 1.6834
C 3.8496 0.0574 0.5104
F 4.5873 0.6531 -0.4568
C 2.4965 0.7216 0.5961
O 1.8232 0.4875 -0.6060
C 0.4224 0.5856 -0.3802
C -0.2875 0.2472 -1.6699
C -1.8107 0.2437 -1.5487
C -2.3552 -0.9227 -0.7203
C -2.4359 -0.6967 0.7931
C -1.2391 0.0040 1.4513
C 0.1040 -0.3211 0.8066
S 1.4881 -0.0045 1.9473
H 3.7804 -1.0074 0.2967
H 2.6353 1.7896 0.7848
H 0.1810 1.6153 -0.0814
H 0.0283 0.9705 -2.4224
H 0.0540 -0.7350 -2.0052
H -2.2208 0.1789 -2.5567
H -2.1590 1.1968 -1.1393
H -3.3584 -1.1740 -1.0672
H -1.7416 -1.8029 -0.9282
H -2.5821 -1.6687 1.2678
H -3.3298 -0.1125 1.0189
H -1.2178 -0.2670 2.5068
H -1.3650 1.0887 1.4247
H 0.1473 -1.3656 0.4943

### FC(F)[C@H]1O[C@@H]2CCCCC[C@H]2S1, C9H14F2OS

Frequencies (harmonic, cm-1): 34, 71, 83, 108, 174, 193, 253, 269, 309, 335, 362, 388, 411, 438, 473, 514, 544, 582, 631, 756, 783, 815, 839, 848, 910, 924, 965, 1007, 1022, 1047, 1068, 1081, 1106, 1119, 1133, 1139, 1167, 1173, 1188, 1216, 1234, 1251, 1259, 1299, 1304, 1334, 1338, 1358, 1371, 1378, 1388, 1396, 1397, 1405, 1415, 1438, 1487, 1492, 1497, 1501, 1511, 2989, 3020, 3024, 3028, 3032, 3049, 3060, 3071, 3073, 3081, 3083, 3095, 3100, 3112
Zero-point energy: 6.159 eV
Entropy at 298.15 K (vibrations below 60 cm^-1 counted as 60): 456.5 J/(mol K)
Rotational constants (GHz): 1.347, 0.431, 0.369

27
FC(F)[C@H]1O[C@@H]2CCCCC[C@H]2S1 C9H14F2OS
F -2.4899 -3.6518 -1.0079
C -1.4641 -3.1815 -0.2561
F -1.1803 -4.1277 0.6718
C -1.9094 -1.9102 0.4429
O -0.9042 -1.3949 1.2628
C -0.0581 -0.5019 0.5387
C 0.8362 0.1613 1.5751
C 1.4363 1.5103 1.1790
C 1.9183 1.6325 -0.2685
C 0.8104 2.0440 -1.2364
C -0.2518 0.9858 -1.5165
C -0.9496 0.4299 -0.2787
S -2.3434 -0.6285 -0.7856
H -0.5925 -3.0475 -0.8952
H -2.7691 -2.1535 1.0654
H 0.5465 -1.0753 -0.1750
H 0.2388 0.2826 2.4795
H 1.6343 -0.5407 1.8198
H 2.2662 1.7082 1.8578
H 0.7068 2.3035 1.3601
H 2.3844 0.6992 -0.5988
H 2.6982 2.3941 -0.3115
H 0.3285 2.9433 -0.8420
H 1.2535 2.3275 -2.1929
H 0.1917 0.1433 -2.0542
H -1.0010 1.4145 -2.1840
H -1.3365 1.2335 0.3503

### FC(F)[C@H]1SC[C@H]2CC[C@H]21, C7H10F2S

Frequencies (harmonic, cm-1): 63, 79, 118, 143, 234, 297, 354, 384, 464, 530, 561, 596, 692, 743, 768, 811, 846, 867, 901, 958, 986, 1039, 1050, 1081, 1093, 1111, 1126, 1154, 1178, 1206, 1224, 1246, 1264, 1274, 1281, 1292, 1312, 1340, 1344, 1387, 1443, 1471, 1481, 1495, 3050, 3054, 3066, 3077, 3083, 3102, 3115, 3117, 3122, 3140
Zero-point energy: 4.415 eV
Entropy at 298.15 K (vibrations below 60 cm^-1 counted as 60): 400.2 J/(mol K)
Rotational constants (GHz): 1.882, 0.934, 0.718

20
FC(F)[C@H]1SC[C@H]2CC[C@H]21 C7H10F2S
F 1.5818 -1.1317 -2.4524
C 0.4173 -1.4994 -1.8485
F -0.3680 -2.0518 -2.8079
C -0.2419 -0.2765 -1.2687
S -1.7790 -0.7126 -0.4019
C -1.7621 0.9061 0.4198
C -0.3090 1.2191 0.7501
C 0.2961 0.4196 1.9263
C 1.1630 -0.3946 0.9401
C 0.6184 0.4503 -0.2410
H 0.6453 -2.2700 -1.1147
H -0.4793 0.3879 -2.1028
H -2.1786 1.6474 -0.2620
H -2.3924 0.8523 1.3059
H -0.1515 2.2953 0.8010
H 0.8654 1.0307 2.6228
H -0.4311 -0.1687 2.4839
H 2.2370 -0.3106 1.0854
H 0.8936 -1.4479 0.9013
H 1.3749 1.0548 -0.7368

### FC(F)[C@H]1SC[C@@H]2CC[C@H]21, C7H10F2S

Frequencies (harmonic, cm-1): 73, 111, 123, 206, 250, 327, 356, 392, 417, 448, 558, 588, 675, 693, 762, 804, 841, 909, 920, 945, 1011, 1032, 1057, 1065, 1084, 1123, 1153, 1164, 1176, 1209, 1217, 1234, 1241, 1251, 1270, 1306, 1318, 1373, 1393, 1414, 1448, 1491, 1497, 1509, 3026, 3042, 3072, 3074, 3083, 3096, 3112, 3137, 3139, 3152
Zero-point energy: 4.424 eV
Entropy at 298.15 K (vibrations below 60 cm^-1 counted as 60): 393.9 J/(mol K)
Rotational constants (GHz): 1.569, 1.049, 0.687

20
FC(F)[C@H]1SC[C@@H]2CC[C@H]21 C7H10F2S
F -0.5265 -2.2320 -1.8043
C -1.2884 -1.1424 -1.4998
F -2.2016 -1.0147 -2.4945
C -0.4049 0.0772 -1.4470
S -1.3990 1.5828 -1.0152
C -0.6787 1.8401 0.6781
C -0.0764 0.4860 0.9456
C 1.1753 -0.0311 1.7021
C 1.3740 -0.9995 0.4937
C 0.6191 0.0720 -0.3337
H -1.8224 -1.3484 -0.5737
H 0.0193 0.2207 -2.4396
H -1.4936 2.1308 1.3361
H 0.0682 2.6302 0.6359
H -0.8845 -0.2232 1.1460
H 1.9667 0.7165 1.7340
H 1.0300 -0.4621 2.6884
H 0.7905 -1.9092 0.6213
H 2.3869 -1.2495 0.1923
H 1.3459 0.8558 -0.5655